## Heats of reaction (computed, isolated molecules, 298.15 K, ±0.6 kcal/mol)

{"reaction": "Cc1cc(O)no1 + ClCl = Cc1onc(O)c1Cl + Cl", "type": "chlorination of the aromatic ring", "delta_h_kcal_per_mol": -24.4, "gibbs_energy_of_reaction_kcal_per_mol": -24.2}
{"reaction": "Cc1cc(O)no1 + O[N+](=O)[O-] = Cc1onc(O)c1[N+](=O)[O-] + O", "type": "nitration of the aromatic ring with nitric acid", "delta_h_kcal_per_mol": -26.5, "gibbs_energy_of_reaction_kcal_per_mol": -25.0}